## Vibrations of CCC[C@@H](O)[C@H](O)CO, C6H14O3 (calculated, isolated molecules, harmonic)

Vibrational wavenumbers, cm⁻¹: 62, 82, 103, 131, 151, 244, 248, 292, 301, 314, 359, 396, 448, 505, 617, 682, 750, 795, 848, 869, 915, 931, 975, 1020, 1062, 1086, 1097, 1109, 1147, 1164, 1216, 1251, 1270, 1293, 1327, 1338, 1355, 1382, 1393, 1401, 1416, 1418, 1428, 1472, 1485, 1503, 1505, 1508, 1518, 2995, 3026, 3032, 3034, 3038, 3050, 3072, 3090, 3108, 3112, 3116, 3736, 3756, 3820
Zero-point energy: 539.3 kJ/mol
Entropy at 298.15 K (vibrations below 60 cm^-1 counted as 60): 424.1 J/(mol K)
Rotational constants (GHz): 3.617, 0.748, 0.707